**Acidities of CCc1ccc2ccc(S(C)(=O)=O)cc2n1, computed (isolated molecules, 298.15 K, from a machine-learned potential, ±3 kJ/mol)**

ion formed: atom; deprotonation enthalpy (kJ/mol)
[CH2-]S(=O)(=O)c1ccc2ccc(CC)nc2c1: C; 1508.9